## Isomers, calculated (isolated molecules, 298.15 K)

### C5H9BN3O2P (±0.02 eV)

isomer: relative enthalpy (eV)
C[P@](CB(O)O)c1cnncn1: 0.163
CP(C)c1ncnnc1B(O)O: 0.000

### C11H21NS (±0.01 eV)

C1CSCC[C@H]2CCNCC[C@@H]2C1: 0.004
C1CSCC[C@H]2CCNCC[C@H]2C1: 0.000

### C8H9NO6 (±0.03 eV)

COC(=O)[C@H]1C(=O)NC(=O)[C@@H]1OC(C)=O: 0.102
CC(=O)O[C@H]1C(=O)NC(=O)[C@@H]1OC(C)=O: 0.000